## Tautomers (computed, isolated molecules, 298.15 K, ±0.03 eV)

| tautomer A | tautomer B | ΔH (A to B) (eV) | ΔG (A to B) (eV) |
| --- | --- | --- | --- |
| CC(=O)C1CCCC1C1CC1 | C=C(O)C1CCCC1C1CC1 | 0.559 | 0.591 |
| CC(=O)C1CCCC1C1CC1 | CC(O)=C1CCCC1C1CC1 | 0.379 | 0.413 |
| C=Cc1ccc(SC)[nH]1 | CC=C1C=CC(SC)=N1 | 0.126 | 0.139 |
| CC(=O)NC(C)(C)Cc1ccccc1 | CC(O)=NC(C)(C)Cc1ccccc1 | 0.731 | 0.753 |
| CC(=O)NC(C)(C)Cc1ccccc1 | C=C(O)NC(C)(C)Cc1ccccc1 | 1.149 | 1.176 |
| CC(=O)C(NC(=O)c1ccccc1)N(C)C | CC(O)=C(N=C(O)c1ccccc1)N(C)C | 0.677 | 0.708 |
| CC(=O)C(NC(=O)c1ccccc1)N(C)C | CC(O)=C(NC(=O)c1ccccc1)N(C)C | 0.466 | 0.486 |
| CC(=O)C(NC(=O)c1ccccc1)N(C)C | CC(=O)C(N=C(O)c1ccccc1)N(C)C | 0.486 | 0.509 |
| CC(=O)C(NC(=O)c1ccccc1)N(C)C | C=C(O)C(NC(=O)c1ccccc1)N(C)C | 0.461 | 0.505 |
| CN=C([SiH3])CCC(=O)O | CN=C([SiH3])CC=C(O)O | 0.880 | 0.886 |
| CC(=O)CCC(=O)OC(=O)COc1ccccc1 | CC(=O)CC=C(O)OC(=O)COc1ccccc1 | 0.771 | 0.783 |
| CC(=O)CCC(=O)OC(=O)COc1ccccc1 | C=C(O)CCC(=O)OC(=O)COc1ccccc1 | 0.596 | 0.625 |
| CC(=O)CCC(=O)OC(=O)COc1ccccc1 | CC(=O)CC=C(O)OC(O)=COc1ccccc1 | 1.705 | 1.713 |
| CC(=O)CCC(=O)OC(=O)COc1ccccc1 | CC(O)=CC=C(O)OC(=O)COc1ccccc1 | 1.076 | 1.104 |
| CC(=O)Nc1nc(C(C)C)co1 | C=C(O)Nc1nc(C(C)C)co1 | 0.824 | 0.840 |
| CC(=O)Nc1nc(C(C)C)co1 | CC(O)=Nc1nc(C(C)C)co1 | 0.054 | 0.088 |
| CC(=O)Nc1nc(C(C)C)co1 | CC(=O)N=c1[nH]c(C(C)C)co1 | 0.546 | 0.527 |
| CC(=O)Nc1nc(C(C)C)co1 | C=C(O)N=c1[nH]c(C(C)C)co1 | 1.244 | 1.266 |